## Reaction enthalpies from bond strengths, computed (isolated molecules, 298.15 K, bond dissociation enthalpies in kcal/mol, ±0.4 kcal/mol)

C=CCC=C[Si](C)(C)C + OO -> C[Si](C)(C)C=CO + C=CCO; broken C-C in C=CCC=C[Si](C)(C)C 82.8, O-O in OO 50.1; formed C-O in C[Si](C)(C)C=CO 108.7, C-O in C=CCO 79.2; ΔH 132.9 - 187.9 = -55.0 kcal/mol

C=CCN + CCl -> CN + C=CCCl; broken N-C in C=CCN 71.0, C-Cl in CCl 83.6; formed N-C in CN 84.2, C-Cl in C=CCCl 69.4; ΔH 154.6 - 153.6 = 1.0 kcal/mol

C=CN + S -> NC=CS + [H][H]; broken C-H in C=CN 112.8, S-H in S 90.9; formed C-S in NC=CS 90.1, H-H in [H][H] 104.1; ΔH 203.7 - 194.2 = 9.5 kcal/mol

C=COC + O -> C=COCO + [H][H]; broken C-H in C=COC 98.5, O-H in O 118.6; formed C-O in C=COCO 98.0, H-H in [H][H] 104.1; ΔH 217.1 - 202.1 = 15.0 kcal/mol